Distorted molecules: computed positions (Å), relaxed positions (Å), forces (eV/Å, ±0.009) and work on the way back, half of force times distance (eV); atoms in the order of the SMILES, hydrogens last

O=C(O)CC(=O)C(F)F:

atom	x (Å)	y (Å)	z (Å)	x0 (Å)	y0 (Å)	z0 (Å)	Fx (eV/Å)	Fy (eV/Å)	Fz (eV/Å)	work (eV)
O1	-0.271	1.749	-0.558	-0.204	1.679	-0.649	-0.419	-0.864	-1.096	0.066
C2	0.530	1.208	0.159	0.484	1.284	0.256	-2.689	-0.933	1.681	0.108
O3	1.486	1.899	0.673	1.514	1.976	0.761	2.721	-0.324	1.239	0.080
C4	0.310	-0.133	0.987	0.293	-0.027	0.968	-0.073	2.508	-0.175	0.135
C5	-0.845	-0.864	0.359	-0.814	-0.835	0.331	3.782	2.057	-0.119	0.090
O6	-1.749	-1.259	0.968	-1.790	-1.200	0.929	-3.434	-1.448	1.771	-0.007
C7	-0.686	-1.107	-1.084	-0.659	-1.186	-1.155	2.228	0.778	-2.020	0.071
F8	-1.203	-2.251	-1.354	-1.146	-2.417	-1.379	-0.081	-3.602	-0.358	0.301
F9	0.795	-1.069	-1.339	0.662	-1.191	-1.480	-2.973	-0.493	0.133	0.218
H10	1.504	2.705	0.186	1.564	2.803	0.263	0.106	1.293	-0.485	0.048
H11	1.277	-0.674	0.895	1.231	-0.580	0.937	-0.866	0.188	0.809	0.046
H12	-0.069	0.285	2.005	0.037	0.159	2.010	1.248	-1.182	-1.481	0.137
H13	-1.173	-0.542	-1.845	-1.171	-0.467	-1.794	0.451	2.021	0.100	0.079

Sum of the work: 1.372 eV. Energy above the relaxed shape: 1.379 eV

F/C=C/C=C/C=C/Cl:

atom	x (Å)	y (Å)	z (Å)	x0 (Å)	y0 (Å)	z0 (Å)	Fx (eV/Å)	Fy (eV/Å)	Fz (eV/Å)	work (eV)
F1	1.892	-3.478	1.502	1.892	-3.478	1.502	0.210	-0.124	0.223	0.000
C2	1.602	-2.172	1.436	1.602	-2.172	1.436	-1.570	-0.157	-1.884	0.000
C3	0.712	-1.750	0.475	0.749	-1.695	0.531	3.320	3.862	4.726	0.300
C4	0.431	-0.287	0.450	0.431	-0.287	0.450	-0.291	-1.314	-0.626	0.000
C5	-0.423	0.231	-0.453	-0.423	0.231	-0.453	-0.002	0.144	0.045	0.000
C6	-0.737	1.640	-0.527	-0.737	1.640	-0.527	-0.034	0.020	-0.044	0.000
C7	-1.590	2.134	-1.430	-1.590	2.134	-1.430	0.010	0.023	0.019	0.000
Cl8	-1.973	3.809	-1.528	-1.973	3.809	-1.528	0.002	0.001	0.001	0.000
H9	2.126	-1.587	2.177	2.126	-1.587	2.177	-0.115	0.119	-0.110	0.000
H10	0.283	-2.382	-0.165	0.283	-2.382	-0.165	-1.613	-2.380	-2.407	0.000
H11	0.913	0.376	1.159	0.913	0.376	1.159	0.082	-0.208	0.055	0.000
H12	-0.909	-0.428	-1.165	-0.909	-0.428	-1.165	0.009	0.022	0.010	0.000
H13	-0.261	2.311	0.178	-0.261	2.311	0.178	-0.003	-0.001	-0.003	0.000
H14	-2.101	1.526	-2.161	-2.101	1.526	-2.161	-0.003	-0.008	-0.005	0.000

Sum of the work: 0.300 eV. Energy above the relaxed shape: 0.287 eV

C#CCC/C(O)=C/CCl:

atom	x (Å)	y (Å)	z (Å)	x0 (Å)	y0 (Å)	z0 (Å)	Fx (eV/Å)	Fy (eV/Å)	Fz (eV/Å)	work (eV)
C1	1.697	2.863	0.684	1.674	2.857	0.670	-2.873	-2.651	-4.015	0.069
C2	1.063	2.267	-0.216	1.080	2.278	-0.207	2.536	2.631	3.735	0.053
C3	0.291	1.541	-1.175	0.317	1.551	-1.221	2.389	-1.178	-1.239	0.054
C4	-0.806	0.719	-0.628	-0.871	0.774	-0.628	-3.917	2.489	0.307	0.196
C5	-0.448	-0.417	0.185	-0.463	-0.387	0.226	1.632	0.214	3.516	0.063
O6	0.261	-0.042	1.356	0.234	-0.106	1.364	-0.726	-1.578	-0.853	0.057
C7	-0.778	-1.710	0.039	-0.776	-1.653	-0.069	-1.668	4.271	-5.393	0.411
C8	-0.315	-2.774	0.741	-0.356	-2.808	0.760	-1.162	-5.758	2.234	0.143
Cl9	0.853	-3.966	-0.142	0.777	-3.872	-0.160	-0.728	0.992	0.400	0.071
H10	2.180	3.437	1.387	2.212	3.376	1.424	0.812	0.798	1.084	0.009
H11	1.001	0.908	-1.753	0.978	0.862	-1.747	-0.258	-0.008	0.453	0.005
H12	-0.035	2.189	-1.939	-0.055	2.268	-1.953	-0.856	1.047	-0.643	0.054
H13	-1.496	1.570	0.008	-1.487	1.461	-0.044	1.489	-2.613	-1.449	0.187
H14	-1.405	0.378	-1.483	-1.481	0.395	-1.447	-0.071	0.117	0.344	0.010
H15	0.570	0.859	1.326	0.586	0.791	1.314	0.054	0.459	-0.324	-0.013
H16	-1.361	-1.821	-0.929	-1.350	-1.848	-0.963	0.620	-0.428	1.368	-0.014
H17	-1.212	-3.450	1.042	-1.189	-3.450	1.031	1.610	0.745	-0.659	0.022
H18	0.134	-2.531	1.652	0.172	-2.490	1.651	1.119	0.449	1.133	0.030

Sum of the work: 1.405 eV. Energy above the relaxed shape: 1.460 eV

C=C[C@@H](O/C=C\C=O)c1ccc(C)cc1:

atom	x (Å)	y (Å)	z (Å)	x0 (Å)	y0 (Å)	z0 (Å)	Fx (eV/Å)	Fy (eV/Å)	Fz (eV/Å)	work (eV)
C1	1.292	0.570	3.279	1.292	0.570	3.279	0.083	-0.153	0.024	0.000
C2	0.791	-0.433	2.563	0.791	-0.433	2.563	0.978	-2.308	0.248	0.000
C3	-0.330	-0.313	1.576	-0.330	-0.313	1.576	0.035	-0.094	-0.040	0.000
O4	-0.776	1.048	1.581	-0.776	1.048	1.581	0.026	0.005	0.015	0.000
C5	-1.887	1.284	0.858	-1.887	1.284	0.858	-0.003	0.002	0.005	0.000
C6	-2.394	2.516	0.697	-2.394	2.516	0.697	-0.031	-0.003	-0.021	0.000
C7	-1.778	3.712	1.258	-1.778	3.712	1.258	0.042	-0.001	0.031	0.000
O8	-2.239	4.829	1.124	-2.239	4.829	1.124	-0.012	0.011	-0.010	0.000
C9	0.099	-0.743	0.193	0.099	-0.743	0.193	0.008	-0.002	-0.001	0.000
C10	-0.474	-1.850	-0.419	-0.474	-1.850	-0.419	0.004	0.017	-0.004	0.000
C11	-0.071	-2.240	-1.695	-0.071	-2.240	-1.695	-0.010	-0.025	-0.016	0.000
C12	0.905	-1.527	-2.383	0.905	-1.527	-2.383	-0.018	0.002	0.011	0.000
C13	1.354	-1.944	-3.754	1.354	-1.944	-3.754	-0.015	0.003	-0.011	0.000
C14	1.471	-0.409	-1.761	1.471	-0.409	-1.761	0.017	0.004	-0.005	0.000
C15	1.081	-0.023	-0.489	1.081	-0.023	-0.489	-0.028	-0.024	-0.002	0.000
H16	0.897	1.570	3.201	0.897	1.570	3.201	-0.028	0.008	-0.019	0.000
H17	2.112	0.397	3.961	2.112	0.397	3.961	-0.014	0.014	-0.005	0.000
H18	1.243	-1.531	2.657	1.201	-1.432	2.650	-1.053	2.536	-0.232	0.148
H19	-1.161	-0.950	1.898	-1.161	-0.950	1.898	-0.011	-0.009	0.008	0.000
H20	-2.359	0.415	0.411	-2.359	0.415	0.411	-0.001	-0.003	-0.001	0.000
H21	-3.300	2.636	0.122	-3.300	2.636	0.122	0.009	-0.003	0.006	0.000
H22	-0.845	3.557	1.824	-0.845	3.557	1.824	-0.016	0.000	-0.009	0.000
H23	-1.243	-2.411	0.096	-1.243	-2.411	0.096	-0.002	-0.005	0.006	0.000
H24	-0.530	-3.103	-2.160	-0.530	-3.103	-2.160	0.013	0.018	0.009	0.000
H25	0.678	-2.682	-4.182	0.678	-2.682	-4.182	0.000	0.002	0.005	0.000
H26	2.351	-2.384	-3.718	2.351	-2.384	-3.718	0.015	-0.003	0.003	0.000
H27	1.398	-1.089	-4.428	1.398	-1.089	-4.428	0.001	-0.003	0.003	0.000
H28	2.227	0.161	-2.285	2.227	0.161	-2.285	0.003	0.004	0.002	0.000
H29	1.530	0.841	-0.018	1.530	0.841	-0.018	0.007	0.013	0.004	0.000

Sum of the work: 0.148 eV. Energy above the relaxed shape: 0.165 eV

CC(C)N[C@@H](C=O)C(=O)O:

atom	x (Å)	y (Å)	z (Å)	x0 (Å)	y0 (Å)	z0 (Å)	Fx (eV/Å)	Fy (eV/Å)	Fz (eV/Å)	work (eV)
C1	-1.477	-1.229	0.447	-1.451	-1.187	0.442	0.252	3.296	0.922	0.070
C2	-1.075	0.353	0.432	-1.062	0.282	0.476	2.180	-4.407	3.850	0.255
C3	-1.349	0.922	1.859	-1.393	0.907	1.818	-0.784	0.441	-1.300	0.041
N4	0.386	0.377	0.190	0.381	0.434	0.240	0.040	3.771	2.330	0.166
C5	0.894	0.110	-1.099	0.821	0.106	-1.095	-2.588	-2.042	0.315	0.099
C6	1.666	1.171	-1.658	1.705	1.198	-1.675	3.868	4.887	-1.999	0.158
O7	1.892	2.314	-1.118	1.868	2.255	-1.119	-1.214	-4.348	-1.652	0.144
C8	1.654	-1.254	-1.108	1.626	-1.200	-1.141	-0.447	2.275	-5.758	0.163
O9	1.932	-1.654	-2.265	1.978	-1.699	-2.174	-0.022	-0.279	3.962	0.186
O10	1.870	-1.641	0.080	1.913	-1.682	0.062	3.308	-5.012	-1.425	0.187
H11	-2.560	-1.280	0.576	-2.523	-1.292	0.595	0.287	-0.484	0.230	0.010
H12	-1.184	-1.583	-0.489	-1.204	-1.655	-0.510	0.175	-0.988	-1.570	0.050
H13	-0.843	-1.681	1.207	-0.935	-1.732	1.233	-0.550	-0.225	0.182	0.033
H14	-1.630	0.784	-0.290	-1.620	0.811	-0.308	-1.727	1.929	-2.451	0.039
H15	-0.890	0.334	2.663	-0.859	0.392	2.615	0.043	0.101	-0.446	0.014
H16	-2.461	0.818	1.943	-2.461	0.838	2.017	0.876	0.519	0.377	0.019
H17	-1.018	1.998	1.933	-1.113	1.961	1.840	-0.521	-1.054	0.027	0.043
H18	0.664	1.398	0.408	0.665	1.390	0.433	-0.135	-2.047	-0.246	0.005
H19	0.013	-0.079	-1.732	-0.005	-0.026	-1.805	0.475	0.043	-0.583	0.018
H20	2.193	0.916	-2.726	2.189	0.952	-2.630	-1.266	0.575	2.436	0.130
H21	1.407	-1.085	0.624	1.483	-1.055	0.683	-2.246	3.048	2.798	0.043

Sum of the work: 1.874 eV. Energy above the relaxed shape: 1.905 eV

C#CC/C(=N/CS(C)(=O)=O)OC:

atom	x (Å)	y (Å)	z (Å)	x0 (Å)	y0 (Å)	z0 (Å)	Fx (eV/Å)	Fy (eV/Å)	Fz (eV/Å)	work (eV)
C1	-2.529	0.372	3.389	-2.518	0.387	3.437	-3.758	-2.375	7.393	0.139
C2	-2.001	0.714	2.450	-1.994	0.713	2.402	4.719	3.063	-9.881	0.252
C3	-1.367	1.092	1.090	-1.348	1.091	1.147	0.921	-1.024	4.549	0.139
C4	-0.311	0.089	0.753	-0.311	0.092	0.699	-1.182	-2.435	-1.935	0.049
N5	0.873	0.396	0.551	0.889	0.482	0.533	1.691	2.734	0.366	0.128
C6	1.797	-0.493	-0.030	1.807	-0.486	-0.014	1.320	-0.170	0.869	0.013
S7	1.845	-0.410	-1.791	1.764	-0.414	-1.804	-7.013	-0.577	-0.587	0.289
C8	2.360	1.127	-2.152	2.349	1.214	-2.153	2.238	1.618	2.399	0.057
O9	2.764	-1.346	-2.257	2.722	-1.364	-2.291	1.954	-2.095	-0.837	-0.008
O10	0.387	-0.472	-2.253	0.395	-0.488	-2.231	3.974	0.114	1.190	0.028
O11	-0.635	-1.221	0.476	-0.672	-1.191	0.534	-1.740	0.920	0.142	0.050
C12	-1.996	-1.461	-0.011	-1.998	-1.470	0.081	0.173	-1.211	3.905	0.185
H13	-2.913	0.149	4.330	-2.976	0.110	4.353	-0.456	-0.316	0.674	0.028
H14	-2.122	1.239	0.405	-2.104	1.203	0.366	-1.402	0.017	-1.742	0.021
H15	-0.838	2.003	1.271	-0.838	2.045	1.254	0.259	0.676	-0.174	0.016
H16	2.837	-0.325	0.331	2.828	-0.252	0.278	-0.646	0.254	-0.276	0.019
H17	1.602	-1.518	0.174	1.585	-1.529	0.213	-0.290	-1.089	-0.067	0.007
H18	1.734	1.785	-1.613	1.716	1.926	-1.633	-0.597	0.872	0.613	0.061
H19	2.266	1.313	-3.142	2.269	1.337	-3.231	-0.356	0.313	-3.138	0.143
H20	3.413	1.271	-1.848	3.384	1.295	-1.834	-0.504	-0.133	-0.084	0.005
H21	-2.147	-1.089	-0.963	-2.145	-1.045	-0.910	-0.108	0.891	-1.867	-0.030
H22	-2.763	-1.083	0.756	-2.744	-1.101	0.783	1.094	-0.443	-1.249	-0.002
H23	-2.030	-2.558	0.007	-2.061	-2.551	0.022	-0.292	0.397	-0.266	0.004

Sum of the work: 1.592 eV. Energy above the relaxed shape: 1.579 eV